Calculated geometry and vibrations (isolated molecules, Å, at the energy minimum):

CCCC/C(=C/CO)c1ccc(C(N)=O)c(S)c1, C14H19NO2S

37
CCCC/C(=C/CO)c1ccc(C(N)=O)c(S)c1
C -1.2070 -2.0756 1.5113
H -1.3937 -0.3522 -1.8196
O -1.2682 -4.4698 1.2650
C -1.4278 3.8304 2.3559
H -2.4416 0.5146 0.0444
H -0.6045 4.1399 1.7117
O 2.9857 -0.5349 -4.3676
H -2.5905 2.9154 0.7923
C -2.1623 2.6389 1.7591
C 1.9728 -0.4057 -2.1998
C 2.3063 -0.7405 -0.8841
C -0.3508 -0.4520 -1.5464
C -1.0779 -0.9562 0.7844
S -0.0032 0.1473 -4.1326
H 1.1146 -0.1683 -4.8019
H 0.1773 -3.5164 2.2741
H -2.8027 -0.0655 1.6630
H 3.3476 -0.8762 -0.6258
H -0.8136 1.1540 2.5375
H -2.0012 -2.1194 2.2502
C 3.0695 -0.2055 -3.1946
H 4.9269 0.5677 -3.3629
C 0.6149 -0.2798 -2.5412
H -0.4214 1.7011 0.9186
H 4.1951 0.8448 -1.8274
H -2.0898 4.6849 2.4867
C -0.0137 -0.7828 -0.2366
H 0.2735 -3.2824 0.5289
H 1.6208 -1.1867 1.0982
H -1.8160 -4.3441 0.4874
H -1.0091 3.5786 3.3305
C -1.2535 1.4325 1.5755
H -3.0024 2.3631 2.4015
C -1.9881 0.2246 0.9971
C -0.4130 -3.3367 1.3755
C 1.3364 -0.9314 0.0871
N 4.2104 0.3444 -2.6955

Harmonic vibrations (cm^-1): 19, 27, 40, 60, 65, 73, 96, 115, 122, 152, 169, 189, 213, 233, 247, 264, 293, 315, 343, 346, 358, 371, 392, 412, 439, 473, 505, 553, 570, 577, 609, 674, 685, 705, 735, 739, 794, 797, 839, 861, 877, 908, 917, 935, 944, 971, 982, 1026, 1050, 1080, 1082, 1093, 1102, 1109, 1135, 1155, 1158, 1174, 1208, 1244, 1255, 1278, 1294, 1302, 1316, 1336, 1359, 1367, 1385, 1398, 1403, 1406, 1418, 1426, 1483, 1494, 1505, 1508, 1511, 1517, 1524, 1585, 1622, 1643, 1704, 1736, 2665, 3014, 3021, 3028, 3035, 3044, 3048, 3066, 3083, 3090, 3108, 3116, 3143, 3174, 3183, 3200, 3599, 3735, 3835
Zero-point energy: 192.4 kcal/mol
Entropy at 298.15 K (vibrations below 60 cm^-1 counted as 60): 608.2 J/(mol K)
Rotational constants (GHz): 0.392, 0.217, 0.174

CCCC/C(=C\CO)c1ccc(C(N)=O)c(S)c1, C14H19NO2S

37
CCCC/C(=C\CO)c1ccc(C(N)=O)c(S)c1
C -0.7293 -1.6897 -1.4560
C 4.3766 1.6817 0.8923
H -2.5025 0.0065 2.5981
H 3.4374 -0.8093 1.1222
H 0.2456 2.0809 -1.2430
C 0.5984 0.1058 -0.4801
H -1.3287 1.4148 1.0324
H 5.6565 1.5005 2.4420
C 3.0659 1.1707 0.3915
H -3.5869 -1.6076 0.2299
O 5.0397 2.5283 0.3125
C 1.5212 -0.6985 0.1958
H -3.8418 -1.9517 1.9328
C -3.6662 -1.1510 1.2161
H 1.2859 -1.7330 0.4013
H 0.2041 -2.2384 -1.5314
H 4.1862 0.6275 2.6517
C -1.9093 -2.4365 -1.9904
C -2.4163 -0.3574 1.5728
C 2.1548 1.9826 -0.3045
C -0.6979 -0.4435 -0.9550
O -1.6379 -2.9768 -3.2791
H -1.5442 -1.0157 1.5514
N 4.8220 1.1080 2.0442
H -1.3628 -2.2532 -3.8459
S 2.3795 3.6875 -0.6782
H -1.7431 1.3687 -1.3803
H -4.5460 -0.5059 1.2130
C 0.9332 1.4381 -0.7094
H 3.7061 3.6949 -0.4834
C -2.1731 0.8353 0.6540
H -2.8079 -1.8193 -2.0157
C -1.9007 0.4526 -0.8063
C 2.7274 -0.1676 0.6183
H -3.0439 1.4952 0.6804
H -2.1216 -3.3009 -1.3606
H -2.7804 -0.0236 -1.2331

Harmonic vibrations (cm^-1): 22, 25, 44, 50, 60, 83, 104, 109, 147, 156, 182, 218, 222, 249, 250, 285, 311, 340, 350, 353, 371, 383, 415, 431, 457, 473, 503, 523, 567, 569, 616, 655, 687, 704, 723, 756, 793, 821, 831, 854, 878, 898, 905, 935, 938, 969, 982, 993, 1011, 1061, 1079, 1093, 1105, 1117, 1133, 1148, 1160, 1178, 1207, 1223, 1261, 1289, 1295, 1314, 1324, 1335, 1368, 1378, 1386, 1388, 1396, 1408, 1418, 1425, 1488, 1495, 1499, 1509, 1512, 1518, 1527, 1585, 1623, 1643, 1696, 1733, 2661, 3029, 3031, 3036, 3044, 3047, 3070, 3076, 3087, 3109, 3115, 3121, 3146, 3183, 3184, 3202, 3600, 3736, 3834
Zero-point energy: 192.7 kcal/mol
Entropy at 298.15 K (vibrations below 60 cm^-1 counted as 60): 599.8 J/(mol K)
Rotational constants (GHz): 0.602, 0.178, 0.172